Torsional energies, computed (gas phase, the rest relaxed at each angle, atoms numbered as in the SMILES, hydrogens last, ±0.4 kJ/mol)

**CC#C[C@@H](Cl)Cc1ccncc1**

C4-C6-C7-C8 angle (degrees),energy (kJ/mol)
0,6.3
15,7.3
30,8.4
45,8.7
60,7.0
75,3.3
90,0.6
105,0.0
120,1.2
135,3.2
150,4.8
165,5.5
180,6.2
195,7.3
210,8.4
225,8.7
240,6.9
255,3.3
270,0.7
285,0.0
300,1.2
315,3.4
330,4.9
345,5.6

**COCC#CC(=O)OC**

C5-C6-O8-C9 angle (degrees),energy (kJ/mol)
0,22.1
15,23.6
30,27.9
45,34.3
60,41.7
75,46.3
90,49.6
105,46.6
120,37.4
135,24.8
150,12.1
165,3.2
180,0.0
195,3.2
210,12.1
225,24.8
240,37.4
255,46.6
270,49.6
285,46.3
300,41.7
315,34.3
330,27.9
345,23.6